**Proton affinities of O=CCC(O)B(O)O (computed, gas phase, 298.15 K, ±0.02 eV)**

ion formed: atom; proton affinity (eV)
- O=CCC([OH2+])B(O)O: O; 8.697
- OB(O)C(O)CC=[OH+]: O; 8.169
- O=CCC(O)B(O)[OH2+]: O; 8.036